Calculated positions (Å) and forces (eV/Å, ±0.009), distorted molecules. Atoms in the order of the SMILES, hydrogens last

**C#CCC1=C[C@@H](C(C)C)C1**

Energy above the relaxed shape: 1.547 eV

{"atoms": ["C", "C", "C", "C", "C", "C", "C", "C", "C", "C", "H", "H", "H", "H", "H", "H", "H", "H", "H", "H", "H", "H", "H", "H"],
 "positions": [[2.858, 0.604, -3.215], [1.751, 1.135, -2.886], [0.532, 1.71, -2.524], [-0.044, 1.112, -1.184], [-1.144, 0.513, -0.736], [-0.63, 0.376, 0.62], [-0.471, -1.029, 1.154], [0.275, -1.1, 2.474], [-1.879, -1.768, 1.291], [0.686, 1.062, 0.135], [3.667, 0.237, -3.523], [-0.294, 1.537, -3.204], [0.526, 2.77, -2.317], [-2.061, 0.195, -1.304], [-1.165, 0.972, 1.394], [0.211, -1.535, 0.494], [0.352, -2.132, 2.879], [1.305, -0.644, 2.451], [-0.356, -0.584, 3.279], [-2.442, -1.192, 1.988], [-1.727, -2.771, 1.673], [-2.345, -1.854, 0.43], [1.596, 0.391, 0.212], [0.814, 2.004, 0.676]],
 "forces": [[-10.844, 5.077, 3.638], [6.557, -2.911, -2.139], [-3.722, -0.269, 2.537], [2.268, 0.89, -1.353], [-1.664, -0.231, -2.621], [-0.096, -0.359, 2.599], [-0.695, -1.049, 0.462], [-0.474, 0.751, 2.032], [4.286, 0.71, 3.243], [0.08, -0.675, 0.743], [6.007, -2.757, -2.186], [0.208, -0.035, -0.749], [0.565, 0.453, -0.267], [0.89, 0.369, 0.967], [0.203, -0.168, -0.423], [-0.15, -0.587, -0.943], [0.123, 0.468, -0.626], [-1.123, -0.382, -0.024], [0.998, -0.294, -0.926], [-0.651, 0.299, 0.552], [0.043, -0.1, 0.264], [-2.28, -0.139, -4.211], [-0.978, 0.917, -0.216], [0.448, 0.018, -0.354]]}

**N#CCC1=C[C@@H]1C#N**

Energy above the relaxed shape: 6.130 eV

{"atoms": ["N", "C", "C", "C", "C", "C", "C", "N", "H", "H", "H", "H"],
 "positions": [[-2.375, -0.407, -2.73], [-1.796, -0.555, -1.56], [-1.068, -0.918, -0.348], [-0.267, 0.199, 0.141], [0.419, 1.258, 0.086], [0.607, 0.554, 1.116], [2.224, -0.063, 1.225], [3.147, -0.45, 1.118], [-0.297, -1.805, -0.569], [-1.655, -1.057, 0.392], [0.45, 2.2, -0.513], [0.436, 0.921, 1.995]],
 "forces": [[4.703, -1.054, 9.663], [-4.778, 0.712, -9.959], [5.272, 0.246, -4.937], [-1.946, -2.737, -2.847], [-2.328, 8.763, -10.779], [8.535, -5.921, 7.23], [-29.198, 11.358, 2.698], [26.698, -11.046, -2.924], [-1.935, 1.647, 0.589], [-4.383, -2.173, 4.745], [0.611, -1.072, 0.975], [-1.251, 1.278, 5.546]]}